Molecules in contact, calculated (gas phase, best geometry found, against the relaxed molecules far apart, machine-learned potential, ±0.1 kcal/mol):

pair: binding energy (kcal/mol)
acetamide (CC(N)=O) with hydrogen ([H][H]): 1.1
C#CCC(=O)O with bromomethane (CBr): 6.3
FCCC(F)F with acetic acid (CC(=O)O): 6.4
methoxide (C[O-]) with tetrahydrofuran (C1CCOC1): 14.7